Enthalpies of isomers, calculated (gas phase, 298.15 K)

**C5H6BFO3 (±0.2 kcal/mol)**

isomer: enthalpy above the lowest of these (kcal/mol)
C=C/C=C(\B(O)O)C(=O)F: 0.0
C=C/C=C(/B(O)O)C(=O)F: 1.5

**C8H11N3O2S (±0.2 kcal/mol)**

C[C@@]1(CCCc2nnon2)S[C@H]1C=O: 0.0
C[C@@]1(CCCc2nnon2)S[C@@H]1C=O: 0.3

**C9H14O2 (±0.2 kcal/mol)**

O=C(/C=C/CO)CC1CCC1: 0.0
O=C(/C=C\CO)CC1CCC1: 0.2

**C13H19N3S (±0.7 kcal/mol)**

c1cc(CN[C@@H]2CC[C@@H]3CCSC[C@H]32)ncn1: 0.0
c1cc(CS[C@@H]2CCC[C@@H]3CNC[C@H]32)ncn1: 2.7
CN([C@@H]1CCc2cccnc2C1)[C@@H]1CNCS1: 8.7
C(=N\[C@@]12CCCC[C@H]1NCNC2)/c1cccs1: 10.9
C(=C/n1nccn1)/[C@@H]1SCC[C@H]2CCCC[C@@H]21: 21.0
C(=N\[C@@H]1CNCCCN1)/[C@H]1CCc2cscc21: 26.1

**C15H18FN3O2S (±0.3 kcal/mol)**

N#C[C@@]1(CSc2ccccc2N)CCCC[C@@](F)([N+](=O)[O-])C1: 0.0
N#C[C@@]1(CSc2ccccc2N)CCCC[C@](F)([N+](=O)[O-])C1: 1.7

**C14H19NOS (±0.3 kcal/mol)**

c1ccc(CS[C@@H]2CC[C@H]3OCNC[C@H]32)cc1: 0.0
c1ccc(CS[C@@H]2CC[C@@H]3OCNC[C@H]32)cc1: 0.4
c1ccc(CS[C@@H]2CC[C@H]3OCNC[C@@H]32)cc1: 1.6
c1ccc(CS[C@@H]2CC[C@@H]3OCNC[C@@H]32)cc1: 4.5